Calculated geometry (gas phase, Å, at the energy minimum)

O=C(Nc1nn[nH]n1)NC1CCCC1, C7H12N6O

26
O=C(Nc1nn[nH]n1)NC1CCCC1
H 3.1827 0.7057 1.3071
C 1.3052 -0.0523 1.3382
C -2.3278 0.8501 0.2077
H -1.2378 1.0128 2.1275
H 0.4146 -0.4515 -0.4483
N 2.4644 0.3901 0.6789
H -3.3109 1.3032 0.3167
C -1.8076 0.2941 1.5429
H 4.3089 1.2359 -3.1096
H -1.6987 -0.1567 -1.6253
C -0.9620 -0.9118 1.1363
H -1.6583 1.6249 -0.1630
N 0.3074 -0.4985 0.5542
N 1.8493 0.1837 -1.6470
N 2.4659 0.4629 -2.7734
O 1.2783 -0.0191 2.5545
N 3.6321 0.9387 -2.4279
H -2.6352 -0.0601 2.1600
H -2.6358 -2.0796 0.5202
H -0.7556 -1.5765 1.9723
C 2.7106 0.5203 -0.6562
H -3.3378 -0.5522 -1.1634
C -1.8121 -1.5488 0.0432
C -2.3434 -0.3534 -0.7687
H -1.2554 -2.2680 -0.5567
N 3.8588 1.0059 -1.1204

Rotational constants (GHz): 1.237, 0.434, 0.354

O=C(Nc1nn[nH]n1)c1c[nH]nn1, C4H4N8O

17
O=C(Nc1nn[nH]n1)c1c[nH]nn1
C -2.3462 -1.6840 -0.3795
C -1.3264 -0.7854 -0.5580
N -2.4584 -0.7621 -2.4066
N 2.1017 0.7996 1.7490
N 3.1526 1.6131 1.8116
N 2.4314 2.0076 -0.1085
C 1.6762 1.0786 0.5260
C -0.2626 -0.4163 0.3979
H 0.4090 0.8587 -1.0503
O -0.1806 -0.9104 1.4996
H 3.7393 1.6685 2.6258
H -3.8338 -2.1410 -1.8284
N 0.5895 0.5294 -0.1133
N -1.4317 -0.2466 -1.8047
N -3.0145 -1.6325 -1.5458
N 3.3736 2.3350 0.7386
H -2.6193 -2.3121 0.4467

Rotational constants (GHz): 2.967, 0.391, 0.345